Distorted molecules, computed positions (Å), relaxed positions (Å), forces (eV/Å, ±0.009) and work on the way back, half of force times distance (eV). Atoms in the order of the SMILES, hydrogens last

# CC(C)(C)c1cc(C=O)on1

C1: at (-1.71, -1.68, -0.03); relaxed (-1.71, -1.63, -0.07); force (2.85, 17.12, 7.25); work (0.28)
C2: at (-0.38, -1.18, -0.53); relaxed (-0.32, -1.04, -0.29); force (1.15, 4.47, 12.04); work (1.79)
C3: at (-0.04, -1.11, -1.87); relaxed (0.00, -1.03, -1.79); force (2.73, 1.61, -2.17); work (0.03)
C4: at (0.68, -1.91, 0.49); relaxed (0.72, -1.88, 0.45); force (-1.69, 6.25, 1.26); work (0.03)
C5: at (-0.27, 0.43, 0.20); relaxed (-0.25, 0.37, 0.22); force (3.28, -7.14, -3.91); work (0.21)
C6: at (0.94, 1.08, 0.17); relaxed (0.87, 1.25, 0.19); force (2.39, 6.06, -1.38); work (0.42)
C7: at (0.50, 2.51, 0.72); relaxed (0.41, 2.39, 0.77); force (-4.03, -17.40, -4.73); work (1.11)
C8: at (1.03, 3.52, 1.10); relaxed (1.02, 3.68, 1.07); force (9.53, 16.23, 3.66); work (1.20)
O9: at (2.42, 4.06, 0.78); relaxed (2.17, 3.94, 0.80); force (-6.72, -3.21, 1.44); work (1.05)
O10: at (-0.76, 2.11, 1.16); relaxed (-0.88, 2.23, 1.13); force (0.56, 9.57, 3.65); work (0.49)
N11: at (-1.16, 0.98, 0.93); relaxed (-1.29, 0.96, 0.77); force (-2.99, -3.80, -1.13); work (0.32)
H12: at (-1.99, -1.62, 1.03); relaxed (-1.96, -1.64, 0.99); force (1.07, -0.05, -0.33); work (0.02)
H13: at (-2.42, -1.11, -0.49); relaxed (-2.47, -1.05, -0.58); force (-2.09, 1.81, -1.09); work (0.16)
H14: at (-1.83, -2.41, -0.37); relaxed (-1.73, -2.65, -0.44); force (-3.24, -19.52, -7.92); work (2.46)
H15: at (-0.80, -0.53, -2.32); relaxed (-0.73, -0.44, -2.34); force (-0.65, 0.22, -1.26); work (0.00)
H16: at (-0.14, -2.14, -1.96); relaxed (-0.03, -2.05, -2.18); force (0.44, -2.10, -2.57); work (0.21)
H17: at (1.02, -0.62, -2.09); relaxed (0.99, -0.62, -1.98); force (-2.23, -1.48, 0.47); work (0.06)
H18: at (1.64, -1.56, 0.21); relaxed (1.73, -1.49, 0.29); force (1.16, 1.18, 0.67); work (0.12)
H19: at (0.46, -1.98, 1.62); relaxed (0.52, -1.89, 1.52); force (0.19, 0.75, -2.05); work (0.14)
H20: at (0.79, -2.77, 0.15); relaxed (0.70, -2.90, 0.08); force (0.20, -8.11, -2.52); work (0.61)
H21: at (2.05, 1.09, -0.41); relaxed (1.86, 1.08, -0.19); force (-3.58, -0.70, 1.71); work (0.53)
H22: at (0.35, 4.32, 1.67); relaxed (0.36, 4.41, 1.57); force (1.68, -1.77, -1.10); work (-0.02)

Sum of the work: 11.22 eV. Energy above the relaxed shape: 11.24 eV

# C=C(C)[C@H]1CC[C@@H](C(F)F)C1

C1: at (-1.58, 1.79, -1.64); relaxed (-1.58, 1.79, -1.64); force (0.02, 0.22, -1.65); work (0.00)
C2: at (-1.44, 1.32, -0.44); relaxed (-1.43, 1.33, -0.40); force (0.08, -1.25, 3.53); work (0.06)
C3: at (-1.91, 2.11, 0.80); relaxed (-1.90, 2.11, 0.80); force (1.26, -1.01, -0.37); work (0.01)
C4: at (-0.82, -0.06, -0.08); relaxed (-0.80, 0.00, -0.09); force (2.40, 4.00, -2.15); work (0.15)
C5: at (-0.18, -0.78, -1.29); relaxed (-0.20, -0.78, -1.26); force (-0.04, -0.53, 2.67); work (0.04)
C6: at (0.64, -1.87, -0.58); relaxed (0.62, -1.89, -0.59); force (-1.02, -0.60, -0.37); work (0.02)
C7: at (1.07, -1.26, 0.78); relaxed (1.09, -1.29, 0.75); force (0.95, -0.44, -0.19); work (0.02)
C8: at (2.58, -1.11, 0.82); relaxed (2.58, -1.15, 0.81); force (1.03, -1.28, -0.22); work (0.03)
F9: at (3.01, -0.56, 1.98); relaxed (2.96, -0.56, 1.98); force (-0.23, 0.12, -0.06); work (0.01)
F10: at (3.20, -2.39, 0.78); relaxed (3.18, -2.37, 0.78); force (-0.74, 1.18, -0.04); work (0.02)
C11: at (0.40, 0.11, 0.89); relaxed (0.40, 0.08, 0.87); force (-1.24, -1.79, -0.76); work (0.03)
H12: at (-2.05, 2.73, -1.82); relaxed (-2.04, 2.75, -1.81); force (-0.13, 0.42, -0.15); work (0.00)
H13: at (-1.23, 1.23, -2.48); relaxed (-1.25, 1.24, -2.50); force (-0.03, 0.01, -0.31); work (0.00)
H14: at (-2.55, 1.51, 1.44); relaxed (-2.55, 1.51, 1.42); force (-0.16, -0.25, 0.05); work (0.00)
H15: at (-1.04, 2.40, 1.42); relaxed (-1.05, 2.42, 1.42); force (-0.31, -0.04, -0.26); work (0.00)
H16: at (-2.45, 2.98, 0.53); relaxed (-2.43, 3.00, 0.49); force (-0.50, 0.92, -0.31); work (0.01)
H17: at (-1.55, -0.59, 0.38); relaxed (-1.56, -0.64, 0.38); force (-1.97, -1.89, 1.19); work (0.06)
H18: at (0.46, -0.12, -1.82); relaxed (0.46, -0.11, -1.83); force (0.47, 0.67, -0.42); work (0.01)
H19: at (-0.91, -1.18, -1.94); relaxed (-0.95, -1.16, -1.95); force (-0.88, -0.51, -0.97); work (0.02)
H20: at (0.00, -2.78, -0.40); relaxed (-0.01, -2.76, -0.41); force (0.40, 0.81, -0.03); work (0.01)
H21: at (1.42, -2.23, -1.24); relaxed (1.45, -2.22, -1.21); force (0.60, -0.03, 0.23); work (0.01)
H22: at (0.79, -1.94, 1.59); relaxed (0.81, -1.93, 1.59); force (0.13, 0.30, -0.09); work (0.00)
H23: at (3.03, -0.54, -0.02); relaxed (3.00, -0.56, -0.01); force (-0.47, -0.24, 0.45); work (0.01)
H24: at (1.06, 0.86, 0.52); relaxed (1.07, 0.88, 0.52); force (0.39, 0.86, -0.21); work (0.01)
H25: at (0.10, 0.31, 1.90); relaxed (0.12, 0.32, 1.89); force (-0.02, 0.35, 0.43); work (0.00)

Sum of the work: 0.53 eV. Energy above the relaxed shape: 0.52 eV

# C=C[C@H](C=O)S/C=C/B(O)O

C1: at (-3.12, 2.41, -1.08); relaxed (-3.13, 2.35, -1.04); force (3.12, -7.41, 2.51); work (0.26)
C2: at (-2.05, 2.27, -0.25); relaxed (-2.01, 2.33, -0.32); force (-0.52, 3.76, -1.66); work (0.16)
C3: at (-1.36, 1.05, 0.06); relaxed (-1.31, 1.07, 0.07); force (1.95, 0.41, 1.14); work (0.06)
C4: at (-1.06, 1.04, 1.55); relaxed (-1.08, 0.99, 1.56); force (-1.35, -4.40, 0.86); work (0.13)
O5: at (-1.25, -0.04, 2.18); relaxed (-1.21, -0.02, 2.20); force (0.75, 2.91, -1.19); work (0.03)
S6: at (0.39, 1.09, -0.71); relaxed (0.36, 1.09, -0.68); force (-1.51, 1.20, 0.00); work (0.02)
C7: at (0.98, -0.42, -0.19); relaxed (0.96, -0.47, -0.17); force (-3.88, -0.82, 3.12); work (0.09)
C8: at (2.00, -1.01, -0.64); relaxed (2.08, -1.02, -0.64); force (5.63, -2.97, -2.51); work (0.24)
B9: at (2.61, -2.46, -0.18); relaxed (2.61, -2.41, -0.16); force (-1.50, 2.19, 0.49); work (0.06)
O10: at (2.12, -3.11, 0.89); relaxed (2.07, -3.14, 0.85); force (0.41, -0.88, -0.01); work (0.00)
O11: at (3.67, -2.97, -0.79); relaxed (3.69, -2.92, -0.81); force (-0.97, 4.91, -3.15); work (0.14)
H12: at (-3.58, 1.42, -1.35); relaxed (-3.58, 1.43, -1.38); force (0.27, 1.19, -0.20); work (0.01)
H13: at (-3.58, 3.22, -1.29); relaxed (-3.61, 3.28, -1.30); force (-2.64, 5.18, -1.30); work (0.20)
H14: at (-1.55, 3.24, 0.08); relaxed (-1.55, 3.26, 0.01); force (-0.61, -1.38, -0.22); work (-0.01)
H15: at (-1.88, 0.18, -0.24); relaxed (-1.84, 0.19, -0.27); force (-0.20, -0.77, -0.19); work (0.00)
H16: at (-0.76, 1.93, 2.08); relaxed (-0.74, 1.93, 2.03); force (0.29, 0.52, -0.01); work (0.00)
H17: at (0.37, -0.98, 0.62); relaxed (0.34, -0.96, 0.58); force (0.71, 1.31, -1.25); work (0.03)
H18: at (2.68, -0.57, -1.44); relaxed (2.64, -0.49, -1.40); force (-1.05, -0.09, 0.76); work (0.03)
H19: at (1.41, -2.68, 1.33); relaxed (1.34, -2.71, 1.30); force (-0.74, 0.42, 0.45); work (0.01)
H20: at (3.92, -3.73, -0.45); relaxed (3.95, -3.77, -0.45); force (1.84, -5.28, 2.34); work (0.13)

Sum of the work: 1.61 eV. Energy above the relaxed shape: 1.50 eV